**Enthalpies of homolysis (calculated, isolated molecules, 298.15 K, machine-learned potential, ±0.6 kcal/mol)**

Cc1cc(N(C)CO)cc2c1CCCC2:

bond: radicals formed, enthalpy of homolysis (kcal/mol)
C-N: Cc1cc([N]CO)cc2c1CCCC2 + [CH3], 69.1
C-N: C[N]c1cc(C)c2c(c1)CCCC2 + [CH2]O, 70.9
C-H: Cc1cc(N(C)CO)cc2c1[CH]CCC2 + [H], 84.8
C-H: Cc1cc(N(C)CO)cc2c1CCC[CH]2 + [H], 86.5
C-O: [CH2]N(C)c1cc(C)c2c(c1)CCCC2 + [OH], 88.1
C-H: [CH2]c1cc(N(C)CO)cc2c1CCCC2 + [H], 89.7
C-H: [CH2]N(CO)c1cc(C)c2c(c1)CCCC2 + [H], 91.4
C-H: Cc1cc(N(C)[CH]O)cc2c1CCCC2 + [H], 93.6
C-N: Cc1c[c]cc2c1CCCC2 + C[N]CO, 94.9
C-H: Cc1cc(N(C)CO)cc2c1C[CH]CC2 + [H], 98.4
C-H: Cc1cc(N(C)CO)cc2c1CC[CH]C2 + [H], 99.0
C-C: [CH3] + CN(CO)c1c[c]c2c(c1)CCCC2, 102.5
O-H: Cc1cc(N(C)C[O])cc2c1CCCC2 + [H], 105.6
C-H: Cc1cc(N(C)CO)[c]c2c1CCCC2 + [H], 111.6
C-H: Cc1[c]c(N(C)CO)cc2c1CCCC2 + [H], 111.7

O=C(O)c1ccc2cc(C(=O)O)oc2c1:

C-C: O=[C]O + O=C(O)c1cc2cc[c]cc2o1, 107.0
C-O: O=[C]c1cc2ccc(C(=O)O)cc2o1 + [OH], 109.0
C-O: O=[C]c1ccc2cc(C(=O)O)oc2c1 + [OH], 109.6
O-H: [O]C(=O)c1ccc2cc(C(=O)O)oc2c1 + [H], 109.8
O-H: [O]C(=O)c1cc2ccc(C(=O)O)cc2o1 + [H], 111.0
C-C: O=C(O)c1ccc2c[c]oc2c1 + O=[C]O, 111.2
C-H: O=C(O)c1c[c]c2cc(C(=O)O)oc2c1 + [H], 114.2
C-H: O=C(O)c1[c]cc2cc(C(=O)O)oc2c1 + [H], 114.6
C-H: O=C(O)c1[c]c2oc(C(=O)O)cc2cc1 + [H], 116.6
C-H: O=C(O)c1ccc2[c]c(C(=O)O)oc2c1 + [H], 121.3

C=CC=C(C(=O)Cl)C1CO1:

C-Cl: C=CC=C([C]=O)C1CO1 + [Cl], 82.2
C-H: C=CC=C([C]1CO1)C(=O)Cl + [H], 86.4
C-C: C=CC=[C]C1CO1 + O=[C]Cl, 96.6
C-H: C=[C]C=C(C(=O)Cl)C1CO1 + [H], 97.4
C-H: C=C[C]=C(C(=O)Cl)C1CO1 + [H], 102.5
C-H: C=CC=C(C(=O)Cl)C1[CH]O1 + [H], 105.0
C-C: C=CC=[C]C(=O)Cl + [CH]1CO1, 107.4
C-H: [CH]=CC=C(C(=O)Cl)C1CO1 + [H], 112.0
C-C: [CH]=C + [CH]=C(C(=O)Cl)C1CO1, 117.5

CN(CC=O)C(=O)CC(N)=O:

C-C: [CH2]N(C)C(=O)CC(N)=O + [CH]=O, 75.5
C-H: CN([CH]C=O)C(=O)CC(N)=O + [H], 83.4
C-N: C[N]C(=O)CC(N)=O + [CH2]C=O, 83.5
C-C: CN([C]=O)CC=O + [CH2]C(N)=O, 85.3
C-C: [CH2]C(=O)N(C)CC=O + N[C]=O, 85.9
C-H: CN(C[C]=O)C(=O)CC(N)=O + [H], 89.6
C-N: [CH3] + NC(=O)CC(=O)[N]CC=O, 90.8
C-H: CN(CC=O)C(=O)[CH]C(N)=O + [H], 93.4
C-N: C[N]CC=O + NC(=O)C[C]=O, 93.8
C-H: [CH2]N(CC=O)C(=O)CC(N)=O + [H], 94.1
C-N: CN(CC=O)C(=O)C[C]=O + [NH2], 103.0
N-H: CN(CC=O)C(=O)CC([NH])=O + [H], 114.1